A molecule relaxed and distorted: computed positions (Å); atoms in the order of the SMILES, hydrogens last

# CO/C(COC(F)(F)F)=N/CCC(C)=O

50.0 kcal/mol higher:
atom x y z
C1 2.217 2.002 0.064
O2 1.809 1.206 -0.954
C3 0.898 0.171 -0.621
C4 0.494 -0.530 -1.853
O5 0.694 -1.959 -1.771
C6 2.067 -2.307 -2.041
F7 2.249 -2.015 -3.336
F8 2.150 -3.568 -1.972
F9 3.002 -1.583 -1.330
N10 0.633 0.092 0.589
C11 -0.314 -1.075 1.067
C12 -1.568 -0.339 1.731
C13 -2.354 0.532 0.782
C14 -3.276 1.522 1.537
O15 -2.378 0.458 -0.428
H16 2.840 1.449 0.789
H17 1.493 2.476 0.566
H18 2.939 2.755 -0.429
H19 -0.621 -0.519 -1.786
H20 0.875 -0.181 -2.701
H21 -0.713 -1.515 0.238
H22 0.170 -1.639 1.742
H23 -2.102 -1.054 2.192
H24 -1.086 0.299 2.485
H25 -3.943 1.933 0.806
H26 -2.664 2.331 1.989
H27 -3.801 1.054 2.395

Relaxed:
atom x y z
C1 2.300 2.022 0.056
O2 1.785 1.194 -0.985
C3 0.945 0.221 -0.588
C4 0.451 -0.557 -1.786
O5 0.767 -1.957 -1.696
C6 2.011 -2.291 -2.063
F7 2.262 -2.001 -3.345
F8 2.153 -3.594 -1.897
F9 2.948 -1.668 -1.341
N10 0.643 0.063 0.630
C11 -0.315 -0.961 1.008
C12 -1.461 -0.307 1.757
C13 -2.342 0.535 0.859
C14 -3.258 1.511 1.546
O15 -2.314 0.427 -0.349
H16 2.865 1.425 0.767
H17 1.489 2.519 0.582
H18 2.940 2.743 -0.440
H19 -0.632 -0.513 -1.821
H20 0.872 -0.136 -2.695
H21 -0.710 -1.531 0.166
H22 0.192 -1.662 1.671
H23 -2.104 -1.067 2.212
H24 -1.083 0.313 2.571
H25 -3.969 1.922 0.835
H26 -2.658 2.318 1.967
H27 -3.780 1.032 2.375